Relaxed molecules, calculated positions (bohr). Atoms in no particular order

H1: at (-2.490, -5.775, 1.916)
H2: at (0.219, -6.638, 3.981)
C3: at (-0.640, -5.336, 2.664)
O4: at (-0.582, 0.996, 1.121)
H5: at (-2.308, 0.827, -3.866)
C6: at (3.407, -1.807, 5.641)
C7: at (3.091, -2.559, 2.996)
H8: at (4.427, -1.804, 1.635)
C9: at (0.572, -3.241, 1.968)
F10: at (0.493, 6.012, -5.718)
O11: at (-3.136, 4.708, -4.029)
C12: at (-2.196, 2.561, -2.808)
F13: at (-1.839, 3.460, -7.834)
H14: at (0.739, -1.405, -1.632)
C15: at (-1.896, 5.349, -6.156)
F16: at (-3.083, 7.284, -7.182)
H17: at (-2.371, -2.060, -0.542)
H18: at (4.941, -0.559, 6.163)
O19: at (4.169, -4.252, 4.783)
C20: at (-1.400, 2.838, -0.436)
C21: at (-0.481, -1.472, 0.039)
H22: at (-1.393, 4.675, 0.452)
H23: at (1.752, -1.796, 6.844)

Bonds of each atom but hydrogen, with their lengths:
C3: H1 2.043, H2 2.041, C9 2.518
O4: C20 2.547, C21 2.697
C6: C7 2.768, H18 2.045, O19 2.701, H23 2.046
C7: C6 2.768, H8 2.051, C9 2.805, O19 2.687
C9: C3 2.518, C7 2.805, C21 2.821
F10: C15 2.518
O11: C12 2.643, C15 2.544
C12: H5 2.034, O11 2.643, C20 2.517
F13: C15 2.527
C15: F10 2.518, O11 2.544, F13 2.527, F16 2.491
F16: C15 2.491
O19: C6 2.701, C7 2.687
C20: O4 2.547, C12 2.517, H22 2.040
C21: O4 2.697, C9 2.821, H14 2.070, H17 2.063

Double bonds: C3=C9, C12=C20

SMILES: C=C(CO/C=C/OC(F)(F)F)[C@H]1CO1

Atoms in the order of the SMILES: C3, C9, C21, O4, C20, C12, O11, C15, F16, F13, F10, C7, C6, O19


H1: at (-4.170, 2.449, 3.170)
H2: at (2.762, -2.809, 4.290)
H3: at (10.219, 1.629, 1.198)
H4: at (-1.840, -2.805, 3.743)
H5: at (6.736, -1.400, 2.759)
H6: at (-5.909, -2.449, -6.619)
C7: at (-4.300, 0.400, 3.026)
H8: at (-5.880, -0.212, 4.198)
C9: at (-4.517, 0.470, -4.166)
H10: at (2.121, 2.595, -2.203)
C11: at (0.493, 0.382, 2.937)
C12: at (5.091, -0.252, 2.321)
C13: at (-1.873, -0.765, 4.062)
C14: at (2.859, -1.058, 3.232)
O15: at (0.465, 2.440, 1.902)
C16: at (8.980, 1.770, -0.439)
C17: at (-4.781, -0.356, 0.325)
H18: at (-6.405, -3.937, 1.318)
H19: at (9.022, -0.010, -1.478)
H20: at (-3.263, 3.033, -1.275)
H21: at (9.711, 3.264, -1.654)
C22: at (-4.115, 1.221, -1.679)
H23: at (4.336, 0.231, -3.101)
H24: at (-1.749, -0.497, 6.110)
C25: at (-5.862, -2.700, -0.220)
C26: at (-5.591, -1.870, -4.687)
C27: at (4.114, 2.159, -2.412)
H28: at (-3.992, 1.718, -5.697)
H29: at (4.946, 3.456, -3.778)
H30: at (-7.116, -5.274, -3.088)
P31: at (5.772, 2.638, 0.606)
C32: at (-6.266, -3.458, -2.704)

Bonds of each atom but hydrogen, with their lengths:
C7: H1 2.058, H8 2.060, C13 2.885, C17 2.846
C9: C22 2.629, C26 2.627, H28 2.044
C11: C13 2.860, C14 2.785, O15 2.304
C12: H5 2.053, C14 2.542, P31 3.429
C13: H4 2.065, C7 2.885, C11 2.860, H24 2.069
C14: H2 2.048, C11 2.785, C12 2.542
O15: C11 2.304
C16: H3 2.058, H19 2.061, H21 2.060, P31 3.484
C17: C7 2.846, C22 2.636, C25 2.638
C22: C9 2.629, C17 2.636, H20 2.043
C25: C17 2.638, H18 2.047, C32 2.628
C26: H6 2.042, C9 2.627, C32 2.629
C27: H10 2.051, H23 2.059, H29 2.059, P31 3.477
P31: C12 3.429, C16 3.484, C27 3.477
C32: C25 2.628, C26 2.629, H30 2.042

Double bonds: C11=O15, C12=C14
Aromatic bonds: C9:C22, C9:C26, C17:C22, C17:C25, C25:C32, C26:C32

SMILES: CP(C)/C=C\C(=O)CCc1ccccc1

Atoms in the order of the SMILES: C16, P31, C27, C12, C14, C11, O15, C13, C7, C17, C22, C9, C26, C32, C25